Computed geometry (gas phase, Å, at the energy minimum)

22
C10H7F4N
H -1.4318 0.1854 -1.9633
C 0.9948 -1.1095 -0.0213
C 0.1782 4.0268 0.5330
C -1.0758 -2.1617 -0.6496
C -0.6142 -3.3803 -0.1749
H 0.1100 0.8551 1.3900
C -0.0424 1.7272 0.7617
F -1.1107 4.3299 0.3123
C -0.6811 1.4888 -0.5273
H -1.2145 -4.2759 -0.2286
C 1.4765 -2.3246 0.4494
C 0.6563 -3.4351 0.3719
H 2.4710 -2.4193 0.8584
F 0.7113 5.0437 1.1960
C -0.2930 -1.0053 -0.5568
H 1.6395 -0.2422 -0.0021
H -1.1024 2.3344 -1.0497
F 0.7847 3.9758 -0.6634
N 0.3300 2.8365 1.2852
C -0.8368 0.2614 -1.0599
F 1.1139 -4.6103 0.8241
H -2.0639 -2.1009 -1.0852

Structure: Fc1ccc(/C=C\C=N/C(F)(F)F)cc1

22
C10H7F4N
C -3.5016 -0.2336 -1.8070
H -0.2941 -2.5601 -1.8466
H 3.2453 -0.1112 -0.3840
C 0.6307 1.1396 2.1731
C 1.2475 -0.3569 0.3659
C -1.3432 -0.7914 -1.2174
C 2.5113 0.2421 0.3276
H -0.0722 1.4913 2.9130
F -3.8235 0.0613 -3.0640
F -3.2786 0.9342 -1.1782
H -0.6337 -0.4024 1.4051
C -0.1985 -1.6836 -1.2206
F 2.1835 2.7382 2.9018
C 1.8787 1.7271 2.0771
H -1.2390 0.1852 -0.7510
N -2.4257 -1.1522 -1.7951
C 0.3227 0.0926 1.3138
C 2.8324 1.2943 1.1722
H 3.7993 1.7731 1.1424
C 0.9533 -1.4557 -0.5630
F -4.5642 -0.7853 -1.2256
H 1.7697 -2.1466 -0.7394

Structure: Fc1ccc(/C=C\C=N\C(F)(F)F)cc1

32
C11H16N4S
H 2.9524 0.9318 -1.4431
C -2.0318 1.4977 -0.7271
H 1.9108 1.4285 0.7866
C -0.6847 1.7683 -0.0208
C 1.5740 0.5974 0.1575
H 1.4199 2.4516 -2.7726
C -1.1276 -3.6701 2.9378
C 1.2809 2.2780 -1.7032
C -0.1874 2.4076 -1.3448
H 1.9710 -1.3916 0.0614
N -0.4602 -3.7370 0.6628
H -1.4442 -4.1820 3.8375
H -0.9458 -5.4409 1.6865
N -0.3265 -2.4099 0.7036
H -0.9233 0.6331 -2.4148
H -2.7281 2.3237 -0.5933
H -1.7957 2.0944 -2.9056
S -0.4785 -0.0416 1.9577
H -0.6940 2.4220 0.8535
H 1.8370 3.0642 -1.1849
N 2.3345 -0.5798 0.5480
C -0.8534 -4.3676 1.7581
H -0.4794 3.4592 -1.3455
C 0.0503 0.4656 0.2958
H -0.2798 -0.3284 -0.3756
H 1.4692 0.1292 -1.9270
H 2.2026 -0.7606 1.5359
H -2.5328 0.5616 -0.4854
C -1.2857 1.6046 -2.0794
C 1.8724 0.9322 -1.3009
N -1.0096 -2.3603 2.9950
C -0.6065 -1.7811 1.8463

Structure: N[C@H]1CC[C@H]2CC[C@H]2[C@@H]1Sc1nccnn1

32
C11H16N4S
C 2.5242 -0.8746 3.9512
N 0.3724 2.2848 -2.3085
C -0.4197 1.9658 -1.1239
N 2.7984 -0.7310 2.6638
C 1.3142 -0.4302 4.4906
C -0.8313 -2.2530 -1.3505
H -1.5178 -3.0455 -1.0618
H -2.4848 1.5473 -0.6909
H 1.0915 -0.5380 5.5443
S -0.4885 0.9851 1.4385
C -1.8322 1.5481 -1.5684
H 3.2848 -1.3478 4.5538
C -1.9215 0.1562 -2.2223
H -0.5147 2.8938 -0.5563
H -2.9633 -0.0722 -2.4520
H -1.8880 -0.7330 -0.2909
H 0.6870 -0.3728 -1.8249
C 0.2815 0.9186 -0.2053
C 0.1321 -0.4268 -0.8808
C 0.7400 0.2423 2.4318
H -0.4277 -2.4591 -2.3424
H 0.4745 1.4766 -2.9072
N 1.8859 -0.1574 1.8778
C 0.3089 -1.8655 -0.3596
H -1.3698 0.1281 -3.1665
H -2.1989 2.3211 -2.2431
C -1.3098 -0.7910 -1.2196
N 0.4000 0.1374 3.7315
H -0.0377 -1.9591 0.6697
H 1.3218 1.2094 -0.0658
H 1.3050 2.5776 -2.0474
H 1.2834 -2.3348 -0.4650

Structure: N[C@H]1CC[C@H]2CC[C@@H]2[C@@H]1Sc1nccnn1